# Effects of one substituent, calculated (isolated molecules, 298.15 K, ±2 kJ/mol)

## Bond dissociation enthalpy

{"substituent": "ethyl", "molecule": "CCC(C)OS(C)(=O)=O", "product": "C[CH]CC + CS([O])(=O)=O", "bond_dissociation_enthalpy_kj_per_mol": 378.2}
{"substituent": "aminomethyl", "molecule": "CC(CN)OS(C)(=O)=O", "product": "C[CH]CN + CS([O])(=O)=O", "bond_dissociation_enthalpy_kj_per_mol": 382.0}
{"substituent": "methylthio", "molecule": "CSC(C)OS(C)(=O)=O", "product": "C[CH]SC + CS([O])(=O)=O", "bond_dissociation_enthalpy_kj_per_mol": 346.4}
{"substituent": "4-methoxyphenyl", "molecule": "COc1ccc(C(C)OS(C)(=O)=O)cc1", "product": "C[CH]c1ccc(OC)cc1 + CS([O])(=O)=O", "bond_dissociation_enthalpy_kj_per_mol": 330.3}
{"substituent": "isopropenyl", "molecule": "C=C(C)C(C)OS(C)(=O)=O", "product": "C=C(C)[CH]C + CS([O])(=O)=O", "bond_dissociation_enthalpy_kj_per_mol": 319.3}
{"substituent": "methoxy", "molecule": "COC(C)OS(C)(=O)=O", "product": "C[CH]OC + CS([O])(=O)=O", "bond_dissociation_enthalpy_kj_per_mol": 382.0}
{"substituent": "4-cyanophenyl", "molecule": "CC(OS(C)(=O)=O)c1ccc(C#N)cc1", "product": "C[CH]c1ccc(C#N)cc1 + CS([O])(=O)=O", "bond_dissociation_enthalpy_kj_per_mol": 317.8}
{"substituent": "trimethylsilyl", "molecule": "CC(OS(C)(=O)=O)[Si](C)(C)C", "product": "C[CH][Si](C)(C)C + CS([O])(=O)=O", "bond_dissociation_enthalpy_kj_per_mol": 352.6}
{"substituent": "ethynyl", "molecule": "C#CC(C)OS(C)(=O)=O", "product": "C#C[CH]C + CS([O])(=O)=O", "bond_dissociation_enthalpy_kj_per_mol": 308.9}
{"substituent": "trifluoromethoxy", "molecule": "CC(OC(F)(F)F)OS(C)(=O)=O", "product": "C[CH]OC(F)(F)F + CS([O])(=O)=O", "bond_dissociation_enthalpy_kj_per_mol": 376.7}
{"substituent": "propargyl", "molecule": "C#CCC(C)OS(C)(=O)=O", "product": "C#CC[CH]C + CS([O])(=O)=O", "bond_dissociation_enthalpy_kj_per_mol": 378.7}
{"substituent": "allyl", "molecule": "C=CCC(C)OS(C)(=O)=O", "product": "C=CC[CH]C + CS([O])(=O)=O", "bond_dissociation_enthalpy_kj_per_mol": 376.8}
{"substituent": "methoxycarbonyl", "molecule": "COC(=O)C(C)OS(C)(=O)=O", "product": "C[CH]C(=O)OC + CS([O])(=O)=O", "bond_dissociation_enthalpy_kj_per_mol": 339.1}
{"substituent": "4-pyridyl", "molecule": "CC(OS(C)(=O)=O)c1ccncc1", "product": "C[CH]c1ccncc1 + CS([O])(=O)=O", "bond_dissociation_enthalpy_kj_per_mol": 319.0}
{"substituent": "chloro", "molecule": "CC(Cl)OS(C)(=O)=O", "product": "C[CH]Cl + CS([O])(=O)=O", "bond_dissociation_enthalpy_kj_per_mol": 364.4}
{"substituent": "4-methylphenyl", "molecule": "Cc1ccc(C(C)OS(C)(=O)=O)cc1", "product": "C[CH]c1ccc(C)cc1 + CS([O])(=O)=O", "bond_dissociation_enthalpy_kj_per_mol": 329.1}
{"substituent": "2-furyl", "molecule": "CC(OS(C)(=O)=O)c1ccco1", "product": "C[CH]c1ccco1 + CS([O])(=O)=O", "bond_dissociation_enthalpy_kj_per_mol": 312.3}
{"substituent": "acetoxy", "molecule": "CC(=O)OC(C)OS(C)(=O)=O", "product": "C[CH]OC(C)=O + CS([O])(=O)=O", "bond_dissociation_enthalpy_kj_per_mol": 383.9}
{"substituent": "4-(trifluoromethyl)phenyl", "molecule": "CC(OS(C)(=O)=O)c1ccc(C(F)(F)F)cc1", "product": "C[CH]c1ccc(C(F)(F)F)cc1 + CS([O])(=O)=O", "bond_dissociation_enthalpy_kj_per_mol": 322.6}
{"substituent": "benzyl", "molecule": "CC(Cc1ccccc1)OS(C)(=O)=O", "product": "C[CH]Cc1ccccc1 + CS([O])(=O)=O", "bond_dissociation_enthalpy_kj_per_mol": 386.9}
{"substituent": "phenoxy", "molecule": "CC(Oc1ccccc1)OS(C)(=O)=O", "product": "C[CH]Oc1ccccc1 + CS([O])(=O)=O", "bond_dissociation_enthalpy_kj_per_mol": 378.4}
{"substituent": "methylsulfonyl", "molecule": "CC(OS(C)(=O)=O)S(C)(=O)=O", "product": "C[CH]S(C)(=O)=O + CS([O])(=O)=O", "bond_dissociation_enthalpy_kj_per_mol": 364.2}
{"substituent": "cyanomethyl", "molecule": "CC(CC#N)OS(C)(=O)=O", "product": "C[CH]CC#N + CS([O])(=O)=O", "bond_dissociation_enthalpy_kj_per_mol": 376.6}
{"substituent": "4-aminophenyl", "molecule": "CC(OS(C)(=O)=O)c1ccc(N)cc1", "product": "C[CH]c1ccc(N)cc1 + CS([O])(=O)=O", "bond_dissociation_enthalpy_kj_per_mol": 329.9}
{"substituent": "methyl", "molecule": "CC(C)OS(C)(=O)=O", "product": "C[CH]C + CS([O])(=O)=O", "bond_dissociation_enthalpy_kj_per_mol": 375.3}
{"substituent": "carboxy", "molecule": "CC(OS(C)(=O)=O)C(=O)O", "product": "C[CH]C(=O)O + CS([O])(=O)=O", "bond_dissociation_enthalpy_kj_per_mol": 335.6}
{"substituent": "silyl", "molecule": "CC([SiH3])OS(C)(=O)=O", "product": "C[CH][SiH3] + CS([O])(=O)=O", "bond_dissociation_enthalpy_kj_per_mol": 342.7}
{"substituent": "vinyl", "molecule": "C=CC(C)OS(C)(=O)=O", "product": "C=C[CH]C + CS([O])(=O)=O", "bond_dissociation_enthalpy_kj_per_mol": 308.9}
{"substituent": "H", "molecule": "CCOS(C)(=O)=O", "product": "[CH2]C + CS([O])(=O)=O", "bond_dissociation_enthalpy_kj_per_mol": 369.4}
{"substituent": "cyclobutyl", "molecule": "CC(OS(C)(=O)=O)C1CCC1", "product": "C[CH]C1CCC1 + CS([O])(=O)=O", "bond_dissociation_enthalpy_kj_per_mol": 376.9}
{"substituent": "chloromethyl", "molecule": "CC(CCl)OS(C)(=O)=O", "product": "C[CH]CCl + CS([O])(=O)=O", "bond_dissociation_enthalpy_kj_per_mol": 366.9}
{"substituent": "isopropyl", "molecule": "CC(C)C(C)OS(C)(=O)=O", "product": "C[CH]C(C)C + CS([O])(=O)=O", "bond_dissociation_enthalpy_kj_per_mol": 377.4}
{"substituent": "acetyl", "molecule": "CC(=O)C(C)OS(C)(=O)=O", "product": "C[CH]C(C)=O + CS([O])(=O)=O", "bond_dissociation_enthalpy_kj_per_mol": 333.9}
{"substituent": "amino", "molecule": "CC(N)OS(C)(=O)=O", "product": "C[CH]N + CS([O])(=O)=O", "bond_dissociation_enthalpy_kj_per_mol": 376.4}
{"substituent": "4-chlorophenyl", "molecule": "CC(OS(C)(=O)=O)c1ccc(Cl)cc1", "product": "C[CH]c1ccc(Cl)cc1 + CS([O])(=O)=O", "bond_dissociation_enthalpy_kj_per_mol": 324.9}
{"substituent": "tert-butyl", "molecule": "CC(OS(C)(=O)=O)C(C)(C)C", "product": "C[CH]C(C)(C)C + CS([O])(=O)=O", "bond_dissociation_enthalpy_kj_per_mol": 378.3}
{"substituent": "carbamoyl", "molecule": "CC(OS(C)(=O)=O)C(N)=O", "product": "C[CH]C(N)=O + CS([O])(=O)=O", "bond_dissociation_enthalpy_kj_per_mol": 348.5}
{"substituent": "bromo", "molecule": "CC(Br)OS(C)(=O)=O", "product": "C[CH]Br + CS([O])(=O)=O", "bond_dissociation_enthalpy_kj_per_mol": 365.3}
{"substituent": "dimethylamino", "molecule": "CC(OS(C)(=O)=O)N(C)C", "product": "C[CH]N(C)C + CS([O])(=O)=O", "bond_dissociation_enthalpy_kj_per_mol": 368.7}
{"substituent": "formyl", "molecule": "CC(C=O)OS(C)(=O)=O", "product": "C[CH]C=O + CS([O])(=O)=O", "bond_dissociation_enthalpy_kj_per_mol": 323.1}

## Deprotonation enthalpy

{"substituent": "methylthio", "molecule": "CSc1cccc(NCC(N)=O)c1", "product": "CSc1cccc(N[CH-]C(N)=O)c1", "deprotonation_enthalpy_kj_per_mol": 1523.6}
{"substituent": "formyl", "molecule": "NC(=O)CNc1cccc(C=O)c1", "product": "NC(=O)[CH-]Nc1cccc(C=O)c1", "deprotonation_enthalpy_kj_per_mol": 1500.7}
{"substituent": "cyclopropyl", "molecule": "NC(=O)CNc1cccc(C2CC2)c1", "product": "NC(=O)[CH-]Nc1cccc(C2CC2)c1", "deprotonation_enthalpy_kj_per_mol": 1537.5}
{"substituent": "chloro", "molecule": "NC(=O)CNc1cccc(Cl)c1", "product": "NC(=O)[CH-]Nc1cccc(Cl)c1", "deprotonation_enthalpy_kj_per_mol": 1509.5}
{"substituent": "nitro", "molecule": "NC(=O)CNc1cccc([N+](=O)[O-])c1", "product": "NC(=O)[CH-]Nc1cccc([N+](=O)[O-])c1", "deprotonation_enthalpy_kj_per_mol": 1489.9}
{"substituent": "carbamoyl", "molecule": "NC(=O)CNc1cccc(C(N)=O)c1", "product": "NC(=O)[CH-]Nc1cccc(C(N)=O)c1", "deprotonation_enthalpy_kj_per_mol": 1510.2}
{"substituent": "acetyl", "molecule": "CC(=O)c1cccc(NCC(N)=O)c1", "product": "CC(=O)c1cccc(N[CH-]C(N)=O)c1", "deprotonation_enthalpy_kj_per_mol": 1513.3}
{"substituent": "isopropyl", "molecule": "CC(C)c1cccc(NCC(N)=O)c1", "product": "CC(C)c1cccc(N[CH-]C(N)=O)c1", "deprotonation_enthalpy_kj_per_mol": 1535.5}
{"substituent": "amino", "molecule": "NC(=O)CNc1cccc(N)c1", "product": "NC(=O)[CH-]Nc1cccc(N)c1", "deprotonation_enthalpy_kj_per_mol": 1537.0}
{"substituent": "fluoro", "molecule": "NC(=O)CNc1cccc(F)c1", "product": "NC(=O)[CH-]Nc1cccc(F)c1", "deprotonation_enthalpy_kj_per_mol": 1512.0}
{"substituent": "ethyl", "molecule": "CCc1cccc(NCC(N)=O)c1", "product": "CCc1cccc(N[CH-]C(N)=O)c1", "deprotonation_enthalpy_kj_per_mol": 1534.9}
{"substituent": "acetamido", "molecule": "CC(=O)Nc1cccc(NCC(N)=O)c1", "product": "CC(=O)Nc1cccc(N[CH-]C(N)=O)c1", "deprotonation_enthalpy_kj_per_mol": 1521.1}
{"substituent": "methylsulfonyl", "molecule": "CS(=O)(=O)c1cccc(NCC(N)=O)c1", "product": "CS(=O)(=O)c1cccc(N[CH-]C(N)=O)c1", "deprotonation_enthalpy_kj_per_mol": 1491.7}
{"substituent": "phenyl", "molecule": "NC(=O)CNc1cccc(-c2ccccc2)c1", "product": "NC(=O)[CH-]Nc1cccc(-c2ccccc2)c1", "deprotonation_enthalpy_kj_per_mol": 1528.0}
{"substituent": "ethynyl", "molecule": "C#Cc1cccc(NCC(N)=O)c1", "product": "C#Cc1cccc(N[CH-]C(N)=O)c1", "deprotonation_enthalpy_kj_per_mol": 1522.0}
{"substituent": "methoxycarbonyl", "molecule": "COC(=O)c1cccc(NCC(N)=O)c1", "product": "COC(=O)c1cccc(N[CH-]C(N)=O)c1", "deprotonation_enthalpy_kj_per_mol": 1520.6}
{"substituent": "methyl", "molecule": "Cc1cccc(NCC(N)=O)c1", "product": "Cc1cccc(N[CH-]C(N)=O)c1", "deprotonation_enthalpy_kj_per_mol": 1530.7}
{"substituent": "hydroxy", "molecule": "NC(=O)CNc1cccc(O)c1", "product": "NC(=O)[CH-]Nc1cccc(O)c1", "deprotonation_enthalpy_kj_per_mol": 1524.6}
{"substituent": "vinyl", "molecule": "C=Cc1cccc(NCC(N)=O)c1", "product": "C=Cc1cccc(N[CH-]C(N)=O)c1", "deprotonation_enthalpy_kj_per_mol": 1530.0}
{"substituent": "trifluoromethyl", "molecule": "NC(=O)CNc1cccc(C(F)(F)F)c1", "product": "NC(=O)[CH-]Nc1cccc(C(F)(F)F)c1", "deprotonation_enthalpy_kj_per_mol": 1508.9}
{"substituent": "mercapto", "molecule": "NC(=O)CNc1cccc(S)c1", "product": "NC(=O)[CH-]Nc1cccc(S)c1", "deprotonation_enthalpy_kj_per_mol": 1520.9}
{"substituent": "aminomethyl", "molecule": "NCc1cccc(NCC(N)=O)c1", "product": "NCc1cccc(N[CH-]C(N)=O)c1", "deprotonation_enthalpy_kj_per_mol": 1527.5}
{"substituent": "carboxy", "molecule": "NC(=O)CNc1cccc(C(=O)O)c1", "product": "NC(=O)[CH-]Nc1cccc(C(=O)O)c1", "deprotonation_enthalpy_kj_per_mol": 1516.7}
{"substituent": "hydroxymethyl", "molecule": "NC(=O)CNc1cccc(CO)c1", "product": "NC(=O)[CH-]Nc1cccc(CO)c1", "deprotonation_enthalpy_kj_per_mol": 1523.6}
{"substituent": "acetoxy", "molecule": "CC(=O)Oc1cccc(NCC(N)=O)c1", "product": "CC(=O)Oc1cccc(N[CH-]C(N)=O)c1", "deprotonation_enthalpy_kj_per_mol": 1519.2}
{"substituent": "cyano", "molecule": "N#Cc1cccc(NCC(N)=O)c1", "product": "N#Cc1cccc(N[CH-]C(N)=O)c1", "deprotonation_enthalpy_kj_per_mol": 1490.3}
{"substituent": "methoxy", "molecule": "COc1cccc(NCC(N)=O)c1", "product": "COc1cccc(N[CH-]C(N)=O)c1", "deprotonation_enthalpy_kj_per_mol": 1528.0}
{"substituent": "benzyl", "molecule": "NC(=O)CNc1cccc(Cc2ccccc2)c1", "product": "NC(=O)[CH-]Nc1cccc(Cc2ccccc2)c1", "deprotonation_enthalpy_kj_per_mol": 1533.8}
{"substituent": "H", "molecule": "NC(=O)CNc1ccccc1", "product": "NC(=O)[CH-]Nc1ccccc1", "deprotonation_enthalpy_kj_per_mol": 1528.5}
{"substituent": "dimethylamino", "molecule": "CN(C)c1cccc(NCC(N)=O)c1", "product": "CN(C)c1cccc(N[CH-]C(N)=O)c1", "deprotonation_enthalpy_kj_per_mol": 1538.1}
{"substituent": "tert-butyl", "molecule": "CC(C)(C)c1cccc(NCC(N)=O)c1", "product": "CC(C)(C)c1cccc(N[CH-]C(N)=O)c1", "deprotonation_enthalpy_kj_per_mol": 1533.4}
{"substituent": "bromo", "molecule": "NC(=O)CNc1cccc(Br)c1", "product": "NC(=O)[CH-]Nc1cccc(Br)c1", "deprotonation_enthalpy_kj_per_mol": 1515.0}

{"substituent": "hydroxy", "molecule": "O=CCOC(=O)C(O)O", "product": "O=CCOC(=O)[C-](O)O", "deprotonation_enthalpy_kj_per_mol": 1529.1}
{"substituent": "cyclopropyl", "molecule": "O=CCOC(=O)C(O)C1CC1", "product": "O=CCOC(=O)[C-](O)C1CC1", "deprotonation_enthalpy_kj_per_mol": 1503.1}
{"substituent": "carboxy", "molecule": "O=CCOC(=O)C(O)C(=O)O", "product": "O=CCOC(=O)[C-](O)C(=O)O", "deprotonation_enthalpy_kj_per_mol": 1375.7}
{"substituent": "H", "molecule": "O=CCOC(=O)CO", "product": "O=CCOC(=O)[CH-]O", "deprotonation_enthalpy_kj_per_mol": 1507.5}
{"substituent": "methyl", "molecule": "CC(O)C(=O)OCC=O", "product": "C[C-](O)C(=O)OCC=O", "deprotonation_enthalpy_kj_per_mol": 1509.4}
{"substituent": "vinyl", "molecule": "C=CC(O)C(=O)OCC=O", "product": "C=C[C-](O)C(=O)OCC=O", "deprotonation_enthalpy_kj_per_mol": 1458.4}
{"substituent": "formyl", "molecule": "O=CCOC(=O)C(O)C=O", "product": "O=CCOC(=O)[C-](O)C=O", "deprotonation_enthalpy_kj_per_mol": 1377.3}
{"substituent": "phenyl", "molecule": "O=CCOC(=O)C(O)c1ccccc1", "product": "O=CCOC(=O)[C-](O)c1ccccc1", "deprotonation_enthalpy_kj_per_mol": 1442.8}
{"substituent": "dimethylamino", "molecule": "CN(C)C(O)C(=O)OCC=O", "product": "CN(C)[C-](O)C(=O)OCC=O", "deprotonation_enthalpy_kj_per_mol": 1532.8}
{"substituent": "isopropyl", "molecule": "CC(C)C(O)C(=O)OCC=O", "product": "CC(C)[C-](O)C(=O)OCC=O", "deprotonation_enthalpy_kj_per_mol": 1509.0}
{"substituent": "mercapto", "molecule": "O=CCOC(=O)C(O)S", "product": "O=CCOC(=O)[C-](O)S", "deprotonation_enthalpy_kj_per_mol": 1470.0}
{"substituent": "acetamido", "molecule": "CC(=O)NC(O)C(=O)OCC=O", "product": "CC(=O)N[C-](O)C(=O)OCC=O", "deprotonation_enthalpy_kj_per_mol": 1486.7}
{"substituent": "acetoxy", "molecule": "CC(=O)OC(O)C(=O)OCC=O", "product": "CC(=O)O[C-](O)C(=O)OCC=O", "deprotonation_enthalpy_kj_per_mol": 1513.7}
{"substituent": "bromo", "molecule": "O=CCOC(=O)C(O)Br", "product": "O=CCOC(=O)[C-](O)Br", "deprotonation_enthalpy_kj_per_mol": 1494.7}
{"substituent": "carbamoyl", "molecule": "NC(=O)C(O)C(=O)OCC=O", "product": "NC(=O)[C-](O)C(=O)OCC=O", "deprotonation_enthalpy_kj_per_mol": 1428.5}
{"substituent": "ethyl", "molecule": "CCC(O)C(=O)OCC=O", "product": "CC[C-](O)C(=O)OCC=O", "deprotonation_enthalpy_kj_per_mol": 1508.5}
{"substituent": "aminomethyl", "molecule": "NCC(O)C(=O)OCC=O", "product": "NC[C-](O)C(=O)OCC=O", "deprotonation_enthalpy_kj_per_mol": 1507.2}
{"substituent": "methylthio", "molecule": "CSC(O)C(=O)OCC=O", "product": "CS[C-](O)C(=O)OCC=O", "deprotonation_enthalpy_kj_per_mol": 1474.3}
{"substituent": "methylsulfonyl", "molecule": "CS(=O)(=O)C(O)C(=O)OCC=O", "product": "CS(=O)(=O)[C-](O)C(=O)OCC=O", "deprotonation_enthalpy_kj_per_mol": 1427.3}
{"substituent": "methoxy", "molecule": "COC(O)C(=O)OCC=O", "product": "CO[C-](O)C(=O)OCC=O", "deprotonation_enthalpy_kj_per_mol": 1528.1}
{"substituent": "hydroxymethyl", "molecule": "O=CCOC(=O)C(O)CO", "product": "O=CCOC(=O)[C-](O)CO", "deprotonation_enthalpy_kj_per_mol": 1488.9}
{"substituent": "acetyl", "molecule": "CC(=O)C(O)C(=O)OCC=O", "product": "CC(=O)[C-](O)C(=O)OCC=O", "deprotonation_enthalpy_kj_per_mol": 1398.8}
{"substituent": "chloro", "molecule": "O=CCOC(=O)C(O)Cl", "product": "O=CCOC(=O)[C-](O)Cl", "deprotonation_enthalpy_kj_per_mol": 1504.6}
{"substituent": "benzyl", "molecule": "O=CCOC(=O)C(O)Cc1ccccc1", "product": "O=CCOC(=O)[C-](O)Cc1ccccc1", "deprotonation_enthalpy_kj_per_mol": 1494.6}
{"substituent": "nitro", "molecule": "O=CCOC(=O)C(O)[N+](=O)[O-]", "product": "O=CCOC(=O)[C-](O)[N+](=O)[O-]", "deprotonation_enthalpy_kj_per_mol": 1383.4}
{"substituent": "tert-butyl", "molecule": "CC(C)(C)C(O)C(=O)OCC=O", "product": "CC(C)(C)[C-](O)C(=O)OCC=O", "deprotonation_enthalpy_kj_per_mol": 1517.0}
{"substituent": "ethynyl", "molecule": "C#CC(O)C(=O)OCC=O", "product": "C#C[C-](O)C(=O)OCC=O", "deprotonation_enthalpy_kj_per_mol": 1434.9}
{"substituent": "cyano", "molecule": "N#CC(O)C(=O)OCC=O", "product": "N#C[C-](O)C(=O)OCC=O", "deprotonation_enthalpy_kj_per_mol": 1405.0}
{"substituent": "trifluoromethyl", "molecule": "O=CCOC(=O)C(O)C(F)(F)F", "product": "O=CCOC(=O)[C-](O)C(F)(F)F", "deprotonation_enthalpy_kj_per_mol": 1445.6}
{"substituent": "amino", "molecule": "NC(O)C(=O)OCC=O", "product": "N[C-](O)C(=O)OCC=O", "deprotonation_enthalpy_kj_per_mol": 1518.4}
{"substituent": "fluoro", "molecule": "O=CCOC(=O)C(O)F", "product": "O=CCOC(=O)[C-](O)F", "deprotonation_enthalpy_kj_per_mol": 1531.1}
{"substituent": "methoxycarbonyl", "molecule": "COC(=O)C(O)C(=O)OCC=O", "product": "COC(=O)[C-](O)C(=O)OCC=O", "deprotonation_enthalpy_kj_per_mol": 1427.1}